Reaction thermochemistry, computed (isolated molecules, 298.15 K, ±0.03 eV)

reaction	type	ΔH (eV)
CC(=O)OCC(CC=O)B(O)O + methanol, CO → COC(O)CC(COC(C)=O)B(O)O	addition of methanol to the carbonyl group	-0.489
CC(=O)OCC(CC=O)B(O)O + methane, C → ethyl acetate, CCOC(C)=O + O=CCCB(O)O	exchange of groups with methane	0.068
OCN1CCOC(F)C1 + chlorine, ClCl → OC(Cl)N1CCOC(F)C1 + hydrogen chloride, Cl	chlorination of a saturated carbon	-1.486
OCN1CCOC(F)C1 → O=CN1CCOC(F)C1 + hydrogen, [H][H]	loss of hydrogen from the alcohol	0.086
COc1ccc(OC(C)=O)nn1 + methane, C → ethane, CC + COc1ccc(OC=O)nn1	exchange of groups with methane	0.464
COc1ccc(OC(C)=O)nn1 + chlorine, ClCl → COc1cc(Cl)c(OC(C)=O)nn1 + hydrogen chloride, Cl	chlorination of the aromatic ring	-1.182
O=Cc1cccc(C(F)(F)F)c1C1CC1 + methane, C → formaldehyde, C=O + Cc1cccc(C(F)(F)F)c1C1CC1	exchange of groups with methane	0.468
O=Cc1cccc(C(F)(F)F)c1C1CC1 + chlorine, ClCl → O=Cc1ccc(Cl)c(C(F)(F)F)c1C1CC1 + hydrogen chloride, Cl	chlorination of the aromatic ring	-0.993
OCCC(O)CC1CC1 + chlorine, ClCl → OCCC(O)C(Cl)C1CC1 + hydrogen chloride, Cl	chlorination of a saturated carbon	-1.378
OCCC(O)CC1CC1 → OCCC=CC1CC1 + water, O	loss of water	0.456
C=CC1CC(OC)CO1 + water, O → COC1COC(CCO)C1	addition of water to the C=C bond	-0.504
C=CC1CC(OC)CO1 + bromine, BrBr → COC1COC(C(Br)CBr)C1	addition of bromine to the C=C bond	-1.293
C#Cc1nc(P(C)CCCO)n[nH]1 + methane, C → C#Cc1nc(P(C)C)n[nH]1 + 1-propanol, CCCO	exchange of groups with methane	0.237
C#Cc1nc(P(C)CCCO)n[nH]1 + chlorine, ClCl → C#Cc1nc(P(C)C(Cl)CCO)n[nH]1 + hydrogen chloride, Cl	chlorination of a saturated carbon	-1.157